# Conformers, computed (gas phase, atoms numbered as in the SMILES, hydrogens last, ±0.1 kcal/mol)

## CC(=O)Cc1c[nH]c2ccccc12

| conformer | shape | energy above the lowest (kcal/mol) |
| --- | --- | --- |
| 1 | C1-C2-C4-C5 -57°; C2-C4-C5-C6 117° | 0.00 |
| 2 | C1-C2-C4-C5 68°; C2-C4-C5-C6 -116° | 0.08 |
| 3 | C1-C2-C4-C5 72°; C2-C4-C5-C6 83° | 0.34 |
| 4 | C1-C2-C4-C5 66°; C2-C4-C5-C6 84° | 0.36 |

## CC(=O)c1c[nH]c2ccccc12

| conformer | shape | energy above the lowest (kcal/mol) |
| --- | --- | --- |
| 1 | C1-C2-C4-C5 0° | 0.00 |
| 2 | C1-C2-C4-C5 -180° | 0.82 |

## CP(C)c1c[nH]c2ccccc12

| conformer | shape | energy above the lowest (kcal/mol) |
| --- | --- | --- |
| 1 | C1-P2-C4-C5 129° | 0.00 |
| 2 | C1-P2-C4-C5 107° | 0.67 |
| 3 | C1-P2-C4-C5 51° | 1.36 |

## C[S@@](=O)c1c[nH]c2ccccc12

| conformer | shape | energy above the lowest (kcal/mol) |
| --- | --- | --- |
| 1 | C1-S2-C4-C5 -112° | 0.00 |
| 2 | C1-S2-C4-C5 113° | 0.57 |